Dissociation curves (computed, gas phase, molecules kept rigid in the shapes that they have in contact, zero with the same shapes far apart, ±0.4 kJ/mol)

**c1ccccc1 and N#N, C···N**

distance (Å): interaction energy (kJ/mol)
3.10: -2
3.30: -5
3.50: -6
3.70: -6
3.90: -5
4.20: -4
4.50: -3
5.00: -2
5.50: -1
6.50: 0
7.50: 0
9.50: 0

**C[N+](C)(C)C and Oc1ccccn1, C···N**

3.05: -29
3.25: -43
3.45: -46
3.65: -44
3.85: -41
4.15: -34
4.45: -28
4.95: -21
5.45: -16
6.45: -10
7.45: -7
9.45: -4